Conformers, computed (gas phase, atoms numbered as in the SMILES, hydrogens last, ±0.4 kJ/mol)

C[S@@](=O)[C@H](C=O)/C=C\c1cccs1

conformer: shape | ΔE (kJ/mol)
1: C1-S2-C4-C5 -55°; S2-C4-C5-O6 119°; S2-C4-C7-C8 -141°; C7-C8-C9-C10 -30° | 0.00
2: C1-S2-C4-C5 81°; S2-C4-C5-O6 -28°; S2-C4-C7-C8 -104°; C7-C8-C9-C10 41° | 1.05
3: C1-S2-C4-C5 -64°; S2-C4-C5-O6 95°; S2-C4-C7-C8 -101°; C7-C8-C9-C10 40° | 2.92
4: C1-S2-C4-C5 -161°; S2-C4-C5-O6 -123°; S2-C4-C7-C8 -106°; C7-C8-C9-C10 -45° | 3.57

C[S@@](=O)/C=C\[C@@H](C=O)C(=O)O

1: C1-S2-C4-C5 -104°; C4-C5-C6-C7 150°; C5-C6-C7-O8 -11°; C5-C6-C9-O10 -100°; C6-C9-O11-H19 2°; hydrogen bond O11-H···O3 1.71 Å | 0.00
2: C1-S2-C4-C5 -111°; C4-C5-C6-C7 62°; C5-C6-C7-O8 21°; C5-C6-C9-O10 0°; C6-C9-O11-H19 179° | 4.09
3: C1-S2-C4-C5 -138°; C4-C5-C6-C7 -38°; C5-C6-C7-O8 -34°; C5-C6-C9-O10 108°; C6-C9-O11-H19 -2°; hydrogen bond O11-H···O3 1.64 Å | 7.75